**Calculated reaction thermochemistry (gas phase, 298.15 K, machine-learned potential, ±0.6 kcal/mol)**

reaction: ΔH (kcal/mol)
CC1CC(=O)N([N+](=O)[O-])C1Cl + hydrogen chloride, Cl ⇌ CC1CC(=O)N([N+](=O)[O-])C1 + chlorine, ClCl: 29.3
CC1CNC(=O)C1Cl + hydrogen chloride, Cl ⇌ CC1CNC(=O)C1 + chlorine, ClCl: 27.2